Enthalpies of homolysis of NCCOO, computed (gas phase, 298.15 K, some bonds left out, from a machine-learned potential, ±0.4 kcal/mol)

bond: radicals formed; enthalpy of homolysis (kcal/mol)
C-N: amino radical ([NH2]) + [CH2]COO; 88.2
C-O: [CH2]CN + [O]O; 72.4
O-O: NCC[O] + hydroxyl radical ([OH]); 45.4
N-H: [NH]CCOO + hydrogen atom ([H]); 100.8
C-H: N[CH]COO + hydrogen atom ([H]); 91.9
O-H: NCCO[O] + hydrogen atom ([H]); 86.6